# Isomers (computed, gas phase, 298.15 K)

## C17H24N4O2Si (±0.015 eV)

isomer: ΔH relative to the lowest isomer listed (eV)
- CO[C@@H]1C[C@@H]([C@@H](O)c2ccnnc2)c2cncnc2[C@@H]1[Si](C)(C)C: 0.100
- CO[C@@H]1C[C@H]([C@@H](O)c2ccnnc2)c2cncnc2[C@H]1[Si](C)(C)C: 0.092
- CO[C@@H]1C[C@@H]([C@H](O)c2ccnnc2)c2cncnc2[C@@H]1[Si](C)(C)C: 0.007
- CO[C@@H]1C[C@@H]([C@H](O)c2ccnnc2)c2cncnc2[C@H]1[Si](C)(C)C: 0.000

## C8H14ClNO (±0.009 eV)

- NC(=O)[C@@H]1CCCCC[C@@H]1Cl: 0.052
- NC(=O)[C@@H]1CCCCC[C@H]1Cl: 0.000

## C11H11N3 (±0.03 eV)

- C=Cc1ccc(CC)c2ncnnc12: 0.800
- c1cc2cnnnc2c2c1CCCC2: 0.657
- c1cc2nc3c(cc2nn1)CCCC3: 0.000

## C6H5NOS (±0.018 eV)

- C#Cc1cc(SC)on1: 2.967
- c1cnc2c(c1)SCO2: 0.000

## C9H12N6O2 (±0.012 eV)

- CC[C@@H](OC#N)N(N)c1cc(/C=N\O)ncn1: 0.100
- CC[C@@H](OC#N)N(N)c1cc(/C=N/O)ncn1: 0.000

## C5H9FS (±0.007 eV)

- CSC/C=C\CF: 0.066
- CSC/C=C/CF: 0.000